# Geometry, calculated (gas phase, Å, at the energy minimum)

19
C6H9F3S
H 0.6051 0.8429 2.2584
C 0.9820 -0.9944 1.2089
F -2.0709 1.8580 -1.0764
H 0.3082 1.3380 -1.9690
H -0.1019 2.1937 0.3442
F -1.9013 0.3264 -2.5756
H 2.0512 -0.8039 1.0918
H -0.8216 0.1292 1.5372
C 0.4833 -1.7881 0.0130
C 0.2387 0.3261 1.3709
C -0.0355 0.6783 -1.1708
H 1.4815 1.4865 0.0650
H -0.5682 -2.0473 0.1272
S 0.7216 -0.9175 -1.5566
C 0.4212 1.2527 0.1716
F -2.1488 -0.2178 -0.5076
H 1.0472 -2.7120 -0.1091
C -1.5448 0.6486 -1.3320
H 0.8531 -1.5993 2.1087
SMILES: FC(F)(F)[C@H]1CCCCS1

29
C11H9F6NO2
F -5.4298 -0.1504 0.4228
C 4.3754 1.6474 1.4125
F 0.1721 -3.0538 -1.0084
H -1.7455 0.5618 1.0832
C 0.7247 0.4825 -1.9283
C -1.0594 -0.6304 -0.5590
H -1.4454 -0.9451 -1.5292
C 2.4169 0.6821 0.2083
F -4.0692 0.6751 1.8757
F -0.8637 -3.8726 0.6971
N 1.9130 1.0609 -2.1223
C 2.7288 1.1475 -1.0756
O -3.3229 -0.2138 -0.0226
H -1.9907 1.2938 -0.5250
C -4.2921 0.4970 0.5696
F -4.4254 1.7171 0.0360
F -1.9626 -3.2347 -1.0429
H 5.0086 1.6698 2.2866
O -1.0382 -1.7555 0.3371
C -0.9250 -2.9576 -0.2501
C 1.1770 0.0730 0.3778
H 3.6961 1.5930 -1.2691
C -2.0188 0.3664 0.0460
C 3.3428 0.8031 1.3408
H 0.0811 0.4097 -2.7976
H 4.6094 2.3394 0.6158
H 3.1367 0.1525 2.1828
C 0.3105 -0.0272 -0.7042
H 0.8954 -0.3311 1.3421
SMILES: C=Cc1cncc([C@H](COC(F)(F)F)OC(F)(F)F)c1

32
C9H18N2O2S
C 1.3540 4.2656 -0.9710
C -0.9424 -2.8121 1.5871
O 0.1578 1.8990 -2.3444
H 1.9546 5.0686 -0.5728
H 1.1080 -0.0759 1.9132
H -1.4615 -0.7911 2.1814
H -0.2031 -1.5378 3.1345
H -0.3561 3.2879 -0.5151
H 2.4159 2.6872 0.2051
C -1.7207 -2.8393 0.2757
H 1.1938 -1.5162 0.9194
O 2.6100 1.4197 -2.3879
C 1.6261 2.8907 -0.5051
C -1.1078 -2.0438 -0.8756
N 0.4595 3.6154 -0.0043
H 2.0415 -0.1554 -0.5145
N 1.1636 0.2360 -0.8218
H 1.0002 4.3789 -1.9855
C 0.0129 0.0711 0.0890
C -0.5736 -1.4255 2.1149
H -1.8385 -3.8813 -0.0286
H -0.2865 1.0577 0.4537
H -1.2442 -0.0096 -1.6116
H -0.0741 -2.3548 -1.0535
H -1.6546 -2.2884 -1.7867
H -1.5271 -3.3367 2.3452
C -1.1738 -0.5325 -0.6592
H -0.0163 -3.3823 1.4660
S 1.3863 1.5939 -1.6776
H -2.0862 -0.2931 -0.1067
H -2.7301 -2.4551 0.4519
C 0.5125 -0.7408 1.2847
SMILES: O=S(=O)(NC1CCCCCC1)[C@H]1CN1

16
C6H7NS2
S -1.4035 -1.2675 0.5695
C -1.6733 1.1032 -1.8330
N -1.3079 2.1603 -1.5392
H -0.3370 0.1041 2.1209
H 3.8257 1.7622 2.1405
H -3.1461 -0.3845 -1.8459
C -0.0998 -0.1103 1.0777
H 1.3584 -1.6270 1.5371
H -0.1891 0.8137 0.5122
C -2.1167 -0.2442 -2.1664
C 3.1130 1.0518 1.8030
H 1.4876 -0.9682 -0.0870
C 2.3116 0.2405 1.4134
C 1.2985 -0.7071 0.9550
S -1.0663 -1.5292 -1.4143
H -2.0550 -0.3979 -3.2435
SMILES: C#CCCSSCC#N